Isomers (computed, isolated molecules, 298.15 K):

**C9H15NO3 (±0.2 kcal/mol)**

{"isomer": "O=C(O)[C@@H]1OCN[C@H]2CCCC[C@H]21", "relative_enthalpy_kcal_per_mol": 3.1}
{"isomer": "O=C(O)[C@@H]1OCN[C@@H]2CCCC[C@@H]21", "relative_enthalpy_kcal_per_mol": 1.3}
{"isomer": "O=C(O)[C@@H]1OCN[C@H]2CCCC[C@@H]21", "relative_enthalpy_kcal_per_mol": 1.0}
{"isomer": "O=C(O)[C@@H]1OCN[C@@H]2CCCC[C@H]21", "relative_enthalpy_kcal_per_mol": 0.0}

**C13H17N5O2Si (±0.9 kcal/mol)**

{"isomer": "C[Si](C)(C)c1c2c(nc3nccnc13)[C@@H]([N+](=O)[O-])CCN2", "relative_enthalpy_kcal_per_mol": 53.3}
{"isomer": "C[Si](C)(C)c1cc(C=O)cc(NC(=O)Nc2cn[nH]n2)c1", "relative_enthalpy_kcal_per_mol": 0.0}

**C11H16F3N3O3S (±0.3 kcal/mol)**

{"isomer": "Cc1n[nH]cc1S(=O)(=O)N[C@@H]1CCC[C@H](OC(F)(F)F)C1", "relative_enthalpy_kcal_per_mol": 1.9}
{"isomer": "Cc1n[nH]cc1S(=O)(=O)N[C@@H]1CCC[C@@H](OC(F)(F)F)C1", "relative_enthalpy_kcal_per_mol": 0.0}

**C4H3N3 (±0.17 kcal/mol)**

{"isomer": "C#C/C=C\\N=[N+]=[N-]", "relative_enthalpy_kcal_per_mol": 0.4}
{"isomer": "C#C/C=C/N=[N+]=[N-]", "relative_enthalpy_kcal_per_mol": 0.0}

**C18H28N2OS3 (±0.3 kcal/mol)**

{"isomer": "CS[C@@H]1CCC[C@H]2CSCN[C@]21N(CCCO)c1ccc(S)cc1", "relative_enthalpy_kcal_per_mol": 4.6}
{"isomer": "CS[C@@H]1CCC[C@@H]2CSCN[C@]21N(CCCO)c1ccc(S)cc1", "relative_enthalpy_kcal_per_mol": 2.9}
{"isomer": "CS[C@@H]1CCC[C@@H]2CSCN[C@@]21N(CCCO)c1ccc(S)cc1", "relative_enthalpy_kcal_per_mol": 2.8}
{"isomer": "CS[C@@H]1CCC[C@H]2CSCN[C@@]21N(CCCO)c1ccc(S)cc1", "relative_enthalpy_kcal_per_mol": 0.0}

**C12H13F3O (±0.7 kcal/mol)**

{"isomer": "CO[C@@H]1CC[C@H]1c1ccc(C(F)(F)F)cc1", "relative_enthalpy_kcal_per_mol": 4.9}
{"isomer": "OCC[C@@H]1C[C@H]1c1ccc(C(F)(F)F)cc1", "relative_enthalpy_kcal_per_mol": 0.0}